Reaction thermochemistry (computed, isolated molecules, 298.15 K, machine-learned potential, ±3 kJ/mol):

reaction	heat of reaction (kJ/mol)
O=C1CC(Cl)CCN1 -> O=C1C=CCCN1 + hydrogen chloride, Cl	56
O=C1CC(Cl)CCN1 + chlorine, ClCl -> O=C1CC(Cl)CC(Cl)N1 + hydrogen chloride, Cl	-134
O=C1CC(Cl)CCN1 + water, O -> O=C1CC(O)CCN1 + hydrogen chloride, Cl	19
O=C1CC(Cl)CCN1 -> O=C1CC=CCN1 + hydrogen chloride, Cl	61
O=C1CC(Cl)CCN1 + chlorine, ClCl -> O=C1CC(Cl)C(Cl)CN1 + hydrogen chloride, Cl	-116
O=C1CC(O)CCN1 + chlorine, ClCl -> O=C1CC(O)CC(Cl)N1 + hydrogen chloride, Cl	-134
O=C1CC(O)CCN1 -> O=C1CCNC(=O)C1 + hydrogen, [H][H]	68
O=C1CC(O)CCN1 -> O=C1C=CCCN1 + water, O	38
O=C1CC(O)CCN1 -> O=C1CC=CCN1 + water, O	42
O=C1CC(O)CCN1 + chlorine, ClCl -> O=C1CC(O)C(Cl)CN1 + hydrogen chloride, Cl	-127
O=C1CC(O)CCN1O -> O=C1C=CCCN1O + water, O	40
O=C1CC(O)CCN1O + chlorine, ClCl -> O=C1C(Cl)C(O)CCN1O + hydrogen chloride, Cl	-112
O=C1CC(O)CCN1O + chlorine, ClCl -> O=C1CC(O)C(Cl)CN1O + hydrogen chloride, Cl	-123
O=C1CC(O)CCN1O -> O=C1CCN(O)C(=O)C1 + hydrogen, [H][H]	72
O=C1CC(O)CCN1O -> O=C1CC=CCN1O + water, O	42
O=C1CC(S)CCN1F + chlorine, ClCl -> O=C1C(Cl)C(S)CCN1F + hydrogen chloride, Cl	-108
O=C1CC(S)CCN1F + chlorine, ClCl -> O=C1CC(S)CC(Cl)N1F + hydrogen chloride, Cl	-127
O=C1CC(S)CCN1O + chlorine, ClCl -> O=C1CC(S)C(Cl)CN1O + hydrogen chloride, Cl	-121
O=C1CC(S)CCN1O + chlorine, ClCl -> O=C1CC(S)CC(Cl)N1O + hydrogen chloride, Cl	-129
O=C1CCCCN1Br + chlorine, ClCl -> O=C1CCC(Cl)CN1Br + hydrogen chloride, Cl	-123
O=C1CCCCN1Br + chlorine, ClCl -> O=C1C(Cl)CCCN1Br + hydrogen chloride, Cl	-112
O=C1CCCCN1Cl + chlorine, ClCl -> O=C1CC(Cl)CCN1Cl + hydrogen chloride, Cl	-127
O=C1CCCCN1Cl + chlorine, ClCl -> O=C1CCC(Cl)CN1Cl + hydrogen chloride, Cl	-123
O=C1CCCCN1F + chlorine, ClCl -> O=C1CC(Cl)CCN1F + hydrogen chloride, Cl	-125
O=C1CCCCN1F + chlorine, ClCl -> O=C1CCC(Cl)CN1F + hydrogen chloride, Cl	-119
O=C1CCCCN1O + chlorine, ClCl -> O=C1CC(Cl)CCN1O + hydrogen chloride, Cl	-127
O=C1CCCCN1O + chlorine, ClCl -> O=C1CCC(Cl)CN1O + hydrogen chloride, Cl	-122
O=CN1CCCCC1=O + hydrogen peroxide, OO -> O=C(O)N1CCCCC1=O + water, O	-355
O=CN1CCCCC1=O + chlorine, ClCl -> O=CN1CCCC(Cl)C1=O + hydrogen chloride, Cl	-110
O=CN1CCCCC1=O + chlorine, ClCl -> O=CN1C(=O)CCCC1Cl + hydrogen chloride, Cl	-127
C#CC1CC(=O)N(F)C1 + chlorine, ClCl -> C#CC1CC(=O)N(F)C1Cl + hydrogen chloride, Cl	-123
C#CC1CC(=O)N(F)C1 + chlorine, ClCl -> C#CC1(Cl)CC(=O)N(F)C1 + hydrogen chloride, Cl	-105
C#CC1CC(=O)N(F)C1 + hydrogen, [H][H] -> C=CC1CC(=O)N(F)C1	-175
C#CC1CC(=O)N(F)C1 + methane, C -> acetylene, C#C + CC1CC(=O)N(F)C1	20
C#CC1CC(=O)N(O)C1 + hydrogen, [H][H] -> C=CC1CC(=O)N(O)C1	-174
C#CC1CC(=O)N(O)C1 + chlorine, ClCl -> C#CC1(Cl)CC(=O)N(O)C1 + hydrogen chloride, Cl	-108
C#CC1CC(=O)N(O)C1 + chlorine, ClCl -> C#CC1CC(=O)N(O)C1Cl + hydrogen chloride, Cl	-125
C#CC1CC(=O)N(O)C1 + methane, C -> acetylene, C#C + CC1CC(=O)N(O)C1	22